**Calculated weakest bonds (gas phase, 298.15 K, ±2 kJ/mol)**

molecule: weakest bond, bond dissociation enthalpy (kJ/mol)
- CC(=O)OOC(=O)CCC(=O)O: O-O, 150.3
- O=C(O)COC(=O)CC(=O)OO: O-O, 193.7
- CC(=O)CCC(=O)OO: O-O, 194.4